Calculated enthalpies of isomers (gas phase, 298.15 K)

C12H18O3S (±0.3 kcal/mol)

| isomer | enthalpy above the lowest of these (kcal/mol) |
| --- | --- |
| O=C(O[C@@H]1CCCO1)[C@H]1SCC[C@@H]2CC[C@@H]21 | 1.0 |
| O=C(O[C@@H]1CCCO1)[C@H]1SCC[C@@H]2CC[C@H]21 | 3.8 |
| O=C(O[C@@H]1CCCO1)[C@@H]1SCC[C@H]2CC[C@H]21 | 0.0 |
| O=C(O[C@@H]1CCCO1)[C@@H]1SCC[C@H]2CC[C@@H]21 | 3.7 |

C4H5NO4 (±0.19 kcal/mol)

| isomer | enthalpy above the lowest of these (kcal/mol) |
| --- | --- |
| COC(=O)/C=C\[N+](=O)[O-] | 4.6 |
| COC(=O)/C=C/[N+](=O)[O-] | 0.0 |

C5H5NO3 (±0.19 kcal/mol)

| isomer | enthalpy above the lowest of these (kcal/mol) |
| --- | --- |
| C=C/C=C(/C=O)[N+](=O)[O-] | 0.5 |
| C=C/C=C(\C=O)[N+](=O)[O-] | 0.0 |

C14H17NO (±0.3 kcal/mol)

| isomer | enthalpy above the lowest of these (kcal/mol) |
| --- | --- |
| Cc1ccc([C@@H]2CCC=C[C@H]2C(N)=O)cc1 | 0.0 |
| Cc1ccc([C@@H]2CCC=C[C@@H]2C(N)=O)cc1 | 0.9 |

C12H13ClF3N3OS (±0.3 kcal/mol)

| isomer | enthalpy above the lowest of these (kcal/mol) |
| --- | --- |
| ON[C@@]1(C(F)(F)F)C[C@@H]2[C@@H](/C(Cl)=C/c3cnsn3)CC[C@@H]21 | 1.3 |
| ON[C@@]1(C(F)(F)F)C[C@@H]2[C@H](/C(Cl)=C/c3cnsn3)CC[C@@H]21 | 0.0 |
| ON[C@@]1(C(F)(F)F)C[C@@H]2[C@@H](/C(Cl)=C\c3cnsn3)CC[C@H]21 | 21.2 |
| ON[C@@]1(C(F)(F)F)C[C@@H]2[C@H]1CC[C@H]2/C(Cl)=C\c1cnsn1 | 1.0 |

C5H8BNO2 (±0.4 kcal/mol)

| isomer | enthalpy above the lowest of these (kcal/mol) |
| --- | --- |
| C#CC/C=N/CB(O)O | 58.7 |
| CC#CC/N=C/B(O)O | 56.6 |
| CC#CC(=N)CB(O)O | 42.0 |
| N#CCC/C=C\B(O)O | 21.3 |
| OB(O)C1C=CNC=C1 | 26.0 |
| Cc1ccc(B(O)O)[nH]1 | 0.0 |
| N#CCBCCC(=O)O | 78.6 |
| C/C(=C/CC#N)B(O)O | 22.1 |

C12H15N3O2S2 (±0.3 kcal/mol)

| isomer | enthalpy above the lowest of these (kcal/mol) |
| --- | --- |
| CO[C@@]1(S)CCC[C@H](C#Cc2cnns2)[C@@H]1C(N)=O | 1.6 |
| CO[C@@]1(S)CCC[C@@H](C#Cc2cnns2)[C@@H]1C(N)=O | 0.0 |
| CO[C@@]1(S)CCC[C@H](C#Cc2cnns2)[C@H]1C(N)=O | 0.2 |
| CO[C@@]1(S)CCC[C@@H](C#Cc2cnns2)[C@H]1C(N)=O | 2.1 |

C7H9NO2S (±0.2 kcal/mol)

| isomer | enthalpy above the lowest of these (kcal/mol) |
| --- | --- |
| S[C@H]1C[C@H](Oc2ccon2)C1 | 1.1 |
| S[C@H]1C[C@@H](Oc2ccon2)C1 | 0.0 |